Computed conformers (gas phase, atoms numbered as in the SMILES, hydrogens last, ±0.004 eV)

O[C@@H](c1ncco1)[C@H]1NCCC[C@@H]1Sc1cnc2cnncc2n1:

conformer: shape | energy above the lowest (eV)
1: H25-O1-C2-C3 -141°; O1-C2-C3-N4 48°; O1-C2-C8-N9 174°; C12-C13-S14-C15 161°; C13-S14-C15-C16 -178°; C2 on C8 axial; S14 on C13 axial; hydrogen bond O1-H···N24 1.98 Å | 0.000
2: H25-O1-C2-C3 -156°; O1-C2-C3-N4 -142°; O1-C2-C8-N9 42°; C12-C13-S14-C15 160°; C13-S14-C15-C16 178°; hydrogen bond O1-H···N9 2.02 Å | 0.021
3: H25-O1-C2-C3 33°; O1-C2-C3-N4 -180°; O1-C2-C8-N9 -66°; C12-C13-S14-C15 163°; C13-S14-C15-C16 179°; C2 on C8 axial; S14 on C13 axial | 0.024
4: H25-O1-C2-C3 -145°; O1-C2-C3-N4 -144°; O1-C2-C8-N9 41°; C12-C13-S14-C15 -81°; C13-S14-C15-C16 171°; C2 on C8 axial; S14 on C13 axial; hydrogen bond O1-H···N9 1.97 Å; hydrogen bond N9-H···N24 2.11 Å | 0.055
5: H25-O1-C2-C3 -37°; O1-C2-C3-N4 -145°; O1-C2-C8-N9 153°; C12-C13-S14-C15 78°; C13-S14-C15-C16 -178°; C2 on C8 axial; S14 on C13 axial | 0.118

O=[N+]([O-])C[SiH2]C(F)(F)F:

1: O1-N2-C4-Si5 89°; N2-C4-Si5-C6 180°; C4-Si5-C6-F7 -60° | 0.000
2: O1-N2-C4-Si5 67°; N2-C4-Si5-C6 65°; C4-Si5-C6-F7 175° | 0.021

c1ccc(C[C@@H]2Cc3ncncc3CN2)cc1:

1: C3-C4-C5-C6 -103°; C4-C5-C6-C7 -178° | 0.000
2: C3-C4-C5-C6 85°; C4-C5-C6-C7 65° | 0.040
3: C3-C4-C5-C6 -74°; C4-C5-C6-C7 -61° | 0.054
4: C3-C4-C5-C6 66°; C4-C5-C6-C7 179° | 0.073
5: C3-C4-C5-C6 93°; C4-C5-C6-C7 -163° | 0.099

COC(=O)C1=CCC[C@@H]1c1ccc(N)cc1:

1: C1-O2-C3-O4 1°; O2-C3-C5-C6 9°; C8-C9-C10-C11 -55°; C12-C13-N14-H28 -156° | 0.000
2: C1-O2-C3-O4 1°; O2-C3-C5-C6 8°; C8-C9-C10-C11 141°; C12-C13-N14-H28 155° | 0.002
3: C1-O2-C3-O4 1°; O2-C3-C5-C6 -174°; C8-C9-C10-C11 -60°; C12-C13-N14-H28 -27° | 0.003
4: C1-O2-C3-O4 0°; O2-C3-C5-C6 9°; C8-C9-C10-C11 -38°; C12-C13-N14-H28 28° | 0.005
5: C1-O2-C3-O4 2°; O2-C3-C5-C6 -159°; C8-C9-C10-C11 112°; C12-C13-N14-H28 156° | 0.009

CC(=O)C/C=C\N:

1: C1-C2-C4-C5 -87°; C2-C4-C5-C6 -72°; C5-C6-N7-H15 164°; hydrogen bond N7-H···O3 2.10 Å | 0.000
2: C1-C2-C4-C5 -77°; C2-C4-C5-C6 98°; C5-C6-N7-H15 152° | 0.114
3: C1-C2-C4-C5 -76°; C2-C4-C5-C6 104°; C5-C6-N7-H15 -159° | 0.141

COC(=O)[C@@](O)(C1CCCCC1)[C@@H]1CC[C@@H]2c3csnc3CS[C@@H]21:

1: C1-O2-C3-O4 0°; O2-C3-C5-O6 -174°; C3-C5-O6-H28 -46°; C3-C5-C7-C8 178°; C3-C5-C13-C14 153°; C5 on C7 equatorial | 0.000
2: C1-O2-C3-O4 -1°; O2-C3-C5-O6 175°; C3-C5-O6-H28 -6°; C3-C5-C7-C8 -48°; C3-C5-C13-C14 172°; hydrogen bond O6-H···O4 2.02 Å | 0.055
3: C1-O2-C3-O4 5°; O2-C3-C5-O6 155°; C3-C5-O6-H28 19°; C3-C5-C7-C8 -156°; C3-C5-C13-C14 177°; C5 on C7 equatorial; hydrogen bond O6-H···O4 2.08 Å | 0.086
4: C1-O2-C3-O4 -1°; O2-C3-C5-O6 0°; C3-C5-O6-H28 -35°; C3-C5-C7-C8 67°; C3-C5-C13-C14 -180° | 0.127
5: C1-O2-C3-O4 -4°; O2-C3-C5-O6 78°; C3-C5-O6-H28 66°; C3-C5-C7-C8 58°; C3-C5-C13-C14 62°; C5 on C7 equatorial | 0.290